## Conformers, calculated (gas phase, atoms numbered as in the SMILES, hydrogens last, from a machine-learned potential, ±0.004 eV)

### COCC(=O)NCBr

conformer	shape	relative energy (eV)
1	C1-O2-C3-C4 179°; O2-C3-C4-O5 178°; C3-C4-N6-C7 174°; C4-N6-C7-Br8 -90°	0.000
2	C1-O2-C3-C4 -78°; O2-C3-C4-O5 158°; C3-C4-N6-C7 171°; C4-N6-C7-Br8 -89°	0.007
3	C1-O2-C3-C4 83°; O2-C3-C4-O5 -165°; C3-C4-N6-C7 170°; C4-N6-C7-Br8 -88°	0.033
4	C1-O2-C3-C4 67°; O2-C3-C4-O5 -127°; C3-C4-N6-C7 19°; C4-N6-C7-Br8 77°	0.180

### C[C@](Cl)(Oc1cnc[nH]1)n1nnc(C(=O)O)n1

conformer	shape	relative energy (eV)
1	C1-C2-O4-C5 146°; C2-O4-C5-C6 -112°; C1-C2-N10-N11 -20°; N12-C13-C14-O15 1°; C13-C14-O16-H24 -180°; hydrogen bond N9-H···N17 2.13 Å	0.000
2	C1-C2-O4-C5 -175°; C2-O4-C5-C6 -83°; C1-C2-N10-N11 -95°; N12-C13-C14-O15 -176°; C13-C14-O16-H24 -1°; hydrogen bond O16-H···N12 2.17 Å	0.043
3	C1-C2-O4-C5 -22°; C2-O4-C5-C6 101°; C1-C2-N10-N11 -81°; N12-C13-C14-O15 175°; C13-C14-O16-H24 180°; hydrogen bond N9-H···N17 2.22 Å	0.085
4	C1-C2-O4-C5 -170°; C2-O4-C5-C6 -20°; C1-C2-N10-N11 -121°; N12-C13-C14-O15 177°; C13-C14-O16-H24 -180°	0.119
5	C1-C2-O4-C5 -172°; C2-O4-C5-C6 -13°; C1-C2-N10-N11 -119°; N12-C13-C14-O15 2°; C13-C14-O16-H24 180°	0.137